Relaxed molecules, computed positions (Å). Atoms in the order of the SMILES, hydrogens last

24
C9H12O3
C -3.354 -2.097 -0.461
C -2.537 -1.659 -1.230
C -1.514 -1.109 -2.117
C -0.100 -1.253 -1.538
O 0.294 -2.593 -1.552
C -0.012 -0.693 -0.130
O 0.412 -1.393 0.765
C -0.478 0.722 0.106
C 0.275 1.363 1.255
C 1.747 1.511 0.932
C 2.629 2.047 2.024
O 2.182 1.200 -0.156
H -4.078 -2.498 0.205
H -1.728 -0.058 -2.317
H -1.527 -1.633 -3.071
H 0.580 -0.651 -2.153
H 0.544 -2.803 -0.642
H -0.355 1.301 -0.808
H -1.547 0.670 0.326
H 0.180 0.767 2.163
H -0.127 2.352 1.485
H 2.671 1.320 2.836
H 2.214 2.967 2.436
H 3.629 2.223 1.642

Bonds of each atom but hydrogen, with their lengths:
C1: C2 1.204, H13 1.062
C2: C1 1.204, C3 1.461
C3: C2 1.461, C4 1.535, H14 1.091, H15 1.089
C4: C3 1.535, O5 1.397, C6 1.518, H16 1.097
O5: C4 1.397, H17 0.967
C6: C4 1.518, O7 1.213, C8 1.508
O7: C6 1.213
C8: C6 1.508, C9 1.516, H18 1.089, H19 1.093
C9: C8 1.516, C10 1.514, H20 1.090, H21 1.092
C10: C9 1.514, C11 1.503, O12 1.212
C11: C10 1.503, H22 1.091, H23 1.090, H24 1.085
O12: C10 1.212

Double bonds: C6=O7, C10=O12
Triple bond: C1#C2

SMILES: C#CC[C@H](O)C(=O)CCC(C)=O


23
C8H10O5
C 1.218 3.898 1.796
O 0.561 2.657 1.497
C 0.742 2.234 0.254
O 1.379 2.805 -0.595
C 0.031 0.902 -0.015
O -0.708 0.416 0.806
C 0.315 0.290 -1.358
C -0.350 -1.064 -1.485
C 0.266 -2.066 -0.535
O 1.396 -1.955 -0.115
C -0.567 -3.234 -0.117
C -1.875 -2.979 0.499
O -1.777 -3.462 -0.838
H 2.292 3.784 1.687
H 0.869 4.677 1.123
H 0.954 4.124 2.821
H 1.396 0.222 -1.476
H -0.029 0.985 -2.126
H -0.220 -1.464 -2.493
H -1.424 -1.004 -1.317
H -0.010 -4.116 0.170
H -2.211 -1.956 0.602
H -2.251 -3.693 1.219

Bonds of each atom but hydrogen, with their lengths:
C1: O2 1.436, H14 1.086, H15 1.087, H16 1.082
O2: C1 1.436, C3 1.325
C3: O2 1.325, O4 1.205, C5 1.534
O4: C3 1.205
C5: C3 1.534, O6 1.207, C7 1.503
O6: C5 1.207
C7: C5 1.503, C8 1.514, H17 1.090, H18 1.091
C8: C7 1.514, C9 1.512, H19 1.092, H20 1.089
C9: C8 1.512, O10 1.211, C11 1.494
O10: C9 1.211
C11: C9 1.494, C12 1.468, O13 1.427, H21 1.082
C12: C11 1.468, O13 1.425, H22 1.082, H23 1.081
O13: C11 1.427, C12 1.425

Double bonds: C3=O4, C5=O6, C9=O10

SMILES: COC(=O)C(=O)CCC(=O)[C@H]1CO1


23
C8H13BrO
C 1.219 1.813 0.391
C -0.054 1.424 0.414
C -0.558 0.163 -0.220
C -1.595 0.434 -1.297
C -1.027 1.196 -2.486
O -1.210 -0.661 0.748
C -0.349 -1.163 1.755
C 0.643 -2.149 1.212
C 1.950 -1.967 1.350
Br 3.233 -3.186 0.703
H 1.537 2.741 0.844
H 1.976 1.210 -0.095
H -0.807 2.033 0.907
H 0.289 -0.379 -0.657
H -1.992 -0.529 -1.618
H -2.422 0.986 -0.846
H -1.793 1.348 -3.244
H -0.206 0.646 -2.946
H -0.647 2.172 -2.187
H 0.175 -0.352 2.266
H -1.007 -1.653 2.470
H 0.256 -3.016 0.693
H 2.387 -1.112 1.845

Bonds of each atom but hydrogen, with their lengths:
C1: C2 1.331, H11 1.081, H12 1.083
C2: C1 1.331, C3 1.499, H13 1.087
C3: C2 1.499, C4 1.519, O6 1.429, H14 1.096
C4: C3 1.519, C5 1.522, H15 1.090, H16 1.092
C5: C4 1.522, H17 1.088, H18 1.090, H19 1.089
O6: C3 1.429, C7 1.417
C7: O6 1.417, C8 1.500, H20 1.092, H21 1.088
C8: C7 1.500, C9 1.327, H22 1.082
C9: C8 1.327, Br10 1.884, H23 1.080
Br10: C9 1.884

Double bonds: C1=C2, C8=C9

SMILES: C=C[C@H](CC)OC/C=C/Br


15
C3H8NO2P
C -1.843 -0.542 -0.222
P -0.161 -1.102 -0.693
C 0.428 0.391 -1.581
C 0.701 -0.843 0.919
O 0.482 0.450 1.501
N 1.688 1.201 1.486
O 1.517 2.277 1.918
H -1.827 0.434 0.261
H -2.294 -1.269 0.453
H -2.459 -0.491 -1.119
H -0.089 0.456 -2.538
H 0.241 1.305 -1.017
H 1.495 0.303 -1.782
H 1.774 -0.987 0.778
H 0.346 -1.582 1.637

Bonds of each atom but hydrogen, with their lengths:
C1: P2 1.834, H8 1.089, H9 1.090, H10 1.089
P2: C1 1.834, C3 1.834, C4 1.846
C3: P2 1.834, H11 1.090, H12 1.090, H13 1.089
C4: P2 1.846, O5 1.435, H14 1.092, H15 1.090
O5: C4 1.435, N6 1.421
N6: O5 1.421, O7 1.172
O7: N6 1.172

Double bond: N6=O7

SMILES: CP(C)CON=O


25
C10H13NS
C -1.887 2.271 0.955
S -1.326 1.337 2.391
C 0.399 1.732 2.276
N 1.310 0.680 2.716
C 1.313 1.059 1.298
C 0.850 0.065 0.300
C 0.260 -1.141 0.673
C -0.183 -2.030 -0.297
C -0.057 -1.744 -1.658
C -0.569 -2.704 -2.694
C 0.541 -0.539 -2.022
C 0.990 0.354 -1.055
H -1.667 3.330 1.067
H -2.963 2.138 0.890
H -1.420 1.883 0.050
H 0.648 2.755 2.536
H 2.104 1.082 3.198
H 2.135 1.683 0.963
H 0.162 -1.374 1.723
H -0.635 -2.965 0.007
H -1.653 -2.626 -2.791
H -0.337 -3.733 -2.423
H -0.131 -2.501 -3.669
H 0.660 -0.298 -3.071
H 1.457 1.283 -1.361

Bonds of each atom but hydrogen, with their lengths:
C1: S2 1.803, H13 1.087, H14 1.086, H15 1.090
S2: C1 1.803, C3 1.773
C3: S2 1.773, N4 1.460, C5 1.498, H16 1.084
N4: C3 1.460, C5 1.468, H17 1.012
C5: C3 1.498, N4 1.468, C6 1.483, H18 1.085
C6: C5 1.483, C7 1.393, C12 1.393
C7: C6 1.393, C8 1.388, H19 1.080
C8: C7 1.388, C9 1.396, H20 1.082
C9: C8 1.396, C10 1.502, C11 1.394
C10: C9 1.502, H21 1.091, H22 1.089, H23 1.088
C11: C9 1.394, C12 1.391, H24 1.083
C12: C6 1.393, C11 1.391, H25 1.084

Aromatic bonds: C6:C7, C6:C12, C7:C8, C8:C9, C9:C11, C11:C12

SMILES: CS[C@H]1N[C@H]1c1ccc(C)cc1


29
C12H13NO3
C -3.331 0.767 0.769
C -2.353 0.483 -0.338
O -2.537 -0.392 -1.171
N -1.228 1.239 -0.350
C -0.257 1.077 -1.386
C 0.824 2.132 -1.248
O 0.721 3.209 -0.737
O 1.968 1.661 -1.775
C 1.792 0.281 -2.173
C 0.560 -0.227 -1.421
C 0.848 -0.770 -0.045
C 1.888 -0.279 0.747
C 2.098 -0.785 2.026
C 1.273 -1.784 2.529
C 0.235 -2.277 1.746
C 0.023 -1.771 0.469
H -3.388 -0.110 1.409
H -4.314 0.928 0.332
H -3.052 1.630 1.370
H -1.116 2.022 0.272
H -0.725 1.206 -2.368
H 1.645 0.256 -3.253
H 2.705 -0.246 -1.915
H 0.033 -0.979 -2.002
H 2.539 0.500 0.374
H 2.908 -0.398 2.627
H 1.441 -2.178 3.521
H -0.410 -3.057 2.127
H -0.793 -2.144 -0.137

Bonds of each atom but hydrogen, with their lengths:
C1: C2 1.504, H17 1.087, H18 1.088, H19 1.088
C2: C1 1.504, O3 1.222, N4 1.355
O3: C2 1.222
N4: C2 1.355, C5 1.429, H20 1.006
C5: N4 1.429, C6 1.517, C10 1.539, H21 1.095
C6: C5 1.517, O7 1.197, O8 1.345
O7: C6 1.197
O8: C6 1.345, C9 1.447
C9: O8 1.447, C10 1.530, H22 1.090, H23 1.085
C10: C5 1.539, C9 1.530, C11 1.507, H24 1.087
C11: C10 1.507, C12 1.396, C16 1.395
C12: C11 1.396, C13 1.391, H25 1.082
C13: C12 1.391, C14 1.390, H26 1.080
C14: C13 1.390, C15 1.391, H27 1.081
C15: C14 1.391, C16 1.390, H28 1.081
C16: C11 1.395, C15 1.390, H29 1.083

Double bonds: C2=O3, C6=O7
Aromatic bonds: C11:C12, C11:C16, C12:C13, C13:C14, C14:C15, C15:C16

SMILES: CC(=O)N[C@H]1C(=O)OC[C@H]1c1ccccc1


26
C11H12N2O
C 2.130 0.821 3.528
C 2.121 1.254 2.084
O 2.404 2.383 1.739
N 1.784 0.277 1.184
C 1.712 0.539 -0.189
C 1.402 -0.361 -1.089
C 1.036 -1.225 -2.001
C -0.401 -1.459 -2.423
C -1.382 -0.711 -1.572
C -1.961 -1.302 -0.453
C -2.823 -0.557 0.341
N -3.141 0.717 0.099
C -2.582 1.278 -0.976
C -1.710 0.615 -1.831
H 1.749 -0.188 3.676
H 1.531 1.524 4.100
H 3.152 0.874 3.897
H 1.533 -0.636 1.515
H 1.941 1.564 -0.443
H 1.787 -1.820 -2.509
H -0.607 -2.530 -2.375
H -0.508 -1.165 -3.470
H -1.747 -2.333 -0.200
H -3.285 -1.004 1.213
H -2.846 2.311 -1.163
H -1.289 1.131 -2.683

Bonds of each atom but hydrogen, with their lengths:
C1: C2 1.508, H15 1.089, H16 1.086, H17 1.088
C2: C1 1.508, O3 1.214, N4 1.370
O3: C2 1.214
N4: C2 1.370, C5 1.400, H18 1.003
C5: N4 1.400, C6 1.310, H19 1.081
C6: C5 1.310, C7 1.309
C7: C6 1.309, C8 1.516, H20 1.084
C8: C7 1.516, C9 1.499, H21 1.092, H22 1.093
C9: C8 1.499, C10 1.392, C14 1.390
C10: C9 1.392, C11 1.389, H23 1.083
C11: C10 1.389, N12 1.335, H24 1.083
N12: C11 1.335, C13 1.335
C13: N12 1.335, C14 1.390, H25 1.082
C14: C9 1.390, C13 1.390, H26 1.081

Double bonds: C2=O3, C5=C6, C6=C7
Aromatic bonds: C9:C10, C9:C14, C10:C11, C11:N12, N12:C13, C13:C14

SMILES: CC(=O)NC=C=CCc1ccncc1


26
C12H12OS
C 4.178 -0.431 1.406
C 3.297 -0.906 0.347
C 2.578 -1.291 -0.547
C 1.692 -1.746 -1.561
S 2.098 -1.702 -3.140
C 0.345 -2.235 -1.074
C -0.456 -1.092 -0.502
C -0.476 -0.834 0.870
C -1.176 0.244 1.383
C -1.875 1.094 0.524
O -2.530 2.126 1.120
C -3.239 3.007 0.272
C -1.869 0.851 -0.846
C -1.157 -0.239 -1.344
H 3.610 0.123 2.152
H 4.950 0.219 1.002
H 4.660 -1.272 1.900
H 0.509 -2.991 -0.303
H -0.175 -2.694 -1.913
H 0.067 -1.485 1.543
H -1.199 0.447 2.443
H -4.032 2.485 -0.266
H -2.571 3.488 -0.445
H -3.676 3.760 0.919
H -2.406 1.490 -1.529
H -1.147 -0.418 -2.412

Bonds of each atom but hydrogen, with their lengths:
C1: C2 1.457, H15 1.089, H16 1.087, H17 1.088
C2: C1 1.457, C3 1.210
C3: C2 1.210, C4 1.421
C4: C3 1.421, S5 1.631, C6 1.514
S5: C4 1.631
C6: C4 1.514, C7 1.508, H18 1.092, H19 1.089
C7: C6 1.508, C8 1.396, C14 1.389
C8: C7 1.396, C9 1.384, H20 1.082
C9: C8 1.384, C10 1.396, H21 1.080
C10: C9 1.396, O11 1.360, C13 1.391
O11: C10 1.360, C12 1.413
C12: O11 1.413, H22 1.091, H23 1.092, H24 1.085
C13: C10 1.391, C14 1.394, H25 1.079
C14: C7 1.389, C13 1.394, H26 1.083

Double bond: C4=S5
Triple bond: C2#C3
Aromatic bonds: C7:C8, C7:C14, C8:C9, C9:C10, C10:C13, C13:C14

SMILES: CC#CC(=S)Cc1ccc(OC)cc1